## Conformers (calculated, isolated molecules, atoms numbered as in the SMILES, hydrogens last, ±0.004 eV)

### CC(=O)OCBN(C)C

| conformer | shape | relative energy (eV) |
| --- | --- | --- |
| 1 | C1-C2-O4-C5 179°; C2-O4-C5-B6 -59°; O4-C5-B6-N7 163°; C5-B6-N7-C8 -3° | 0.000 |
| 2 | C1-C2-O4-C5 179°; C2-O4-C5-B6 50°; O4-C5-B6-N7 52°; C5-B6-N7-C8 -179° | 0.031 |
| 3 | C1-C2-O4-C5 178°; C2-O4-C5-B6 178°; O4-C5-B6-N7 178°; C5-B6-N7-C8 180° | 0.032 |
| 4 | C1-C2-O4-C5 180°; C2-O4-C5-B6 178°; O4-C5-B6-N7 -1°; C5-B6-N7-C8 -179° | 0.044 |

### CC(C)(C)BCC(C)(C)C

| conformer | shape | relative energy (eV) |
| --- | --- | --- |
| 1 | C1-C2-B5-C6 143°; C2-B5-C6-C7 173°; B5-C6-C7-C8 -60° | 0.000 |
| 2 | C1-C2-B5-C6 -115°; C2-B5-C6-C7 178°; B5-C6-C7-C8 -61° | 0.004 |
| 3 | C1-C2-B5-C6 -14°; C2-B5-C6-C7 128°; B5-C6-C7-C8 69° | 0.050 |
| 4 | C1-C2-B5-C6 147°; C2-B5-C6-C7 -128°; B5-C6-C7-C8 52° | 0.051 |